Isomers (calculated, isolated molecules, 298.15 K, ±1 kJ/mol)

C13H13NO2

isomer	ΔH relative to the lowest isomer listed (kJ/mol)
N#Cc1ccc([C@H]2CC[C@@H]2CC(=O)O)cc1	0.0
N#Cc1ccc([C@H]2CC[C@H]2CC(=O)O)cc1	1.3

C6H13O5PS

isomer	ΔH relative to the lowest isomer listed (kJ/mol)
CS(=O)(=O)[C@H]1CCC[C@@H]1P(=O)(O)O	0.0
CS(=O)(=O)[C@H]1CCC[C@H]1P(=O)(O)O	9.1